## Computed bond lengths and angles (gas phase, atoms numbered as in the SMILES, hydrogens last)

### C=C(C)C[C@H](O)[C@H](O)c1ccc([N+](=O)[O-])cc1

| bond | length (Å) |
| --- | --- |
| C1=C2 | 1.337 |
| C2-C3 | 1.500 |
| C2-C4 | 1.503 |
| C4-C5 | 1.528 |
| C5-O6 | 1.415 |
| C5-C7 | 1.526 |
| C7-O8 | 1.418 |
| C7-C9 | 1.510 |
| C9:C10 | 1.394 |
| C10:C11 | 1.389 |
| C11:C12 | 1.385 |
| C12-N13 | 1.468 |
| N13=O14 | 1.223 |
| N13-O15 | 1.222 |
| C12:C16 | 1.387 |
| C16:C17 | 1.387 |
| C17:C9 | 1.394 |

| angle | value (degrees) |
| --- | --- |
| C1-C2-C3 | 122.1 |
| C1-C2-C4 | 121.3 |
| C3-C2-C4 | 116.6 |
| C2-C4-C5 | 110.9 |
| C4-C5-O6 | 111.2 |
| C4-C5-C7 | 111.5 |
| O6-C5-C7 | 106.1 |
| C5-C7-O8 | 106.1 |
| C5-C7-C9 | 111.3 |
| O8-C7-C9 | 112.2 |
| C7-C9-C10 | 120.3 |
| C7-C9-C17 | 120.1 |
| C10-C9-C17 | 119.5 |
| C9-C10-C11 | 120.6 |

### C=C(C)C[C@H](O)[C@@H](O)c1ccc([N+](=O)[O-])cc1

| bond | length (Å) |
| --- | --- |
| C1=C2 | 1.337 |
| C2-C3 | 1.500 |
| C2-C4 | 1.503 |
| C4-C5 | 1.529 |
| C5-O6 | 1.420 |
| C5-C7 | 1.533 |
| C7-O8 | 1.407 |
| C7-C9 | 1.515 |
| C9:C10 | 1.396 |
| C10:C11 | 1.386 |
| C11:C12 | 1.387 |
| C12-N13 | 1.467 |
| N13=O14 | 1.223 |
| N13-O15 | 1.222 |
| C12:C16 | 1.385 |
| C16:C17 | 1.389 |
| C17:C9 | 1.391 |

| angle | value (degrees) |
| --- | --- |
| C1-C2-C3 | 122.2 |
| C1-C2-C4 | 121.0 |
| C3-C2-C4 | 116.7 |
| C2-C4-C5 | 111.1 |
| C4-C5-O6 | 111.1 |
| C4-C5-C7 | 111.8 |
| O6-C5-C7 | 105.3 |
| C5-C7-O8 | 109.6 |
| C5-C7-C9 | 110.8 |
| O8-C7-C9 | 112.9 |
| C7-C9-C10 | 119.1 |
| C7-C9-C17 | 121.6 |
| C10-C9-C17 | 119.3 |
| C9-C10-C11 | 121.0 |

### C=C[C@H](O)[C@@H](C)O

| bond | length (Å) |
| --- | --- |
| C1=C2 | 1.332 |
| C2-C3 | 1.495 |
| C3-O4 | 1.432 |
| C3-C5 | 1.525 |
| C5-C6 | 1.509 |
| C5-O7 | 1.417 |

| angle | value (degrees) |
| --- | --- |
| C1-C2-C3 | 123.0 |
| C2-C3-O4 | 110.5 |
| C2-C3-C5 | 113.5 |
| O4-C3-C5 | 104.6 |
| C3-C5-C6 | 112.7 |
| C3-C5-O7 | 110.2 |
| C6-C5-O7 | 107.8 |

### C=C[C@H](O)[C@H](O)COC

| bond | length (Å) |
| --- | --- |
| C1=C2 | 1.330 |
| C2-C3 | 1.495 |
| C3-O4 | 1.411 |
| C3-C5 | 1.526 |
| C5-O6 | 1.420 |
| C5-C7 | 1.513 |
| C7-O8 | 1.416 |
| O8-C9 | 1.410 |

| angle | value (degrees) |
| --- | --- |
| C1-C2-C3 | 124.3 |
| C2-C3-O4 | 110.0 |
| C2-C3-C5 | 111.8 |
| O4-C3-C5 | 110.4 |
| C3-C5-O6 | 105.8 |
| C3-C5-C7 | 113.1 |
| O6-C5-C7 | 109.8 |
| C5-C7-O8 | 106.5 |
| C7-O8-C9 | 111.7 |